Distorted molecules: calculated positions (Å) and forces (eV/Å, ±0.009); atoms in the order of the SMILES, hydrogens last

O=C(O)[C@H](Cc1ccc(F)cc1)C(F)F

Energy above the relaxed shape: 3.54 eV

{"atoms": ["O", "C", "O", "C", "C", "C", "C", "C", "C", "F", "C", "C", "C", "F", "F", "H", "H", "H", "H", "H", "H", "H", "H", "H"],
 "positions": [[-0.16, -0.3, 2.63], [-0.25, -1.24, 1.84], [0.42, -2.4, 2.02], [-1.14, -1.3, 0.6], [-0.29, -1.38, -0.56], [0.29, -0.06, -0.73], [-0.09, 0.95, -1.47], [0.47, 2.23, -1.61], [1.75, 2.34, -1.01], [2.36, 3.58, -1.33], [2.32, 1.35, -0.35], [1.76, 0.17, -0.23], [-2.27, -0.27, 0.7], [-3.0, -0.24, -0.34], [-3.08, -0.54, 1.72], [1.05, -2.18, 2.83], [-1.65, -2.26, 0.75], [0.41, -2.12, -0.61], [-1.03, -1.41, -1.4], [-1.08, 0.98, -1.94], [0.12, 2.97, -2.36], [3.26, 1.45, 0.18], [2.04, -0.6, 0.2], [-1.94, 0.67, 0.82]],
 "forces": [[0.04, -1.23, -1.31], [-0.6, 1.09, 1.48], [1.87, 1.29, 2.09], [-1.16, -2.02, 4.34], [-3.44, 2.86, -3.59], [7.95, 0.26, 1.43], [-4.2, 3.24, -2.12], [2.64, -0.47, 0.01], [-3.11, 5.21, -3.9], [-0.13, -2.08, 1.21], [4.02, 0.11, 2.17], [-9.32, 3.33, -4.54], [2.23, -1.12, 1.41], [-2.5, -0.59, -4.29], [-0.56, -0.91, 1.54], [-1.85, -0.81, -2.23], [-0.14, -0.15, -0.19], [1.44, -2.08, 0.16], [0.89, -0.83, 0.25], [-0.08, -0.75, -0.14], [0.24, -0.73, 1.19], [0.34, 0.48, -0.38], [3.82, -7.12, 4.6], [1.62, 3.01, 0.81]]}

O=C1OC[C@H]([C@@H]2CO2)[C@@H]1O

Energy above the relaxed shape: 1.79 eV

{"atoms": ["O", "C", "O", "C", "C", "C", "C", "O", "C", "O", "H", "H", "H", "H", "H", "H", "H", "H"],
 "positions": [[-1.69, -0.45, 2.37], [-1.2, 0.17, 1.62], [-1.65, 1.11, 0.88], [-0.68, 1.69, -0.04], [0.39, 0.48, -0.12], [-0.05, -0.58, -1.07], [0.94, -1.27, -1.92], [0.12, -0.15, -2.48], [0.38, 0.11, 1.33], [0.76, -1.22, 1.52], [-0.31, 2.55, 0.35], [-1.17, 1.78, -1.03], [1.35, 0.98, -0.43], [-1.0, -1.07, -0.86], [0.74, -2.24, -2.23], [1.96, -1.01, -1.9], [0.84, 0.81, 1.92], [0.18, -1.45, 2.2]],
 "forces": [[-7.25, -8.07, 9.45], [10.39, 6.65, -7.79], [-2.83, 2.92, -1.8], [-0.68, -5.0, -1.63], [0.87, 3.4, -0.04], [0.91, 0.45, -1.31], [-1.29, 2.77, 0.54], [0.1, -1.74, 1.36], [-2.99, -2.96, -2.51], [1.77, 0.98, -1.01], [1.0, 2.32, 0.93], [0.17, 0.35, 0.69], [-0.76, -0.91, 0.02], [0.14, -0.03, -0.12], [-0.73, -1.74, -0.96], [0.92, 0.3, 0.41], [1.61, 1.79, 1.74], [-1.37, -1.49, 2.03]]}

CC(=O)CC1=CCC[C@H]1Cl

Energy above the relaxed shape: 0.60 eV

{"atoms": ["C", "C", "O", "C", "C", "C", "C", "C", "C", "Cl", "H", "H", "H", "H", "H", "H", "H", "H", "H", "H", "H"],
 "positions": [[-2.64, 2.23, 0.87], [-1.42, 1.48, 0.26], [-0.91, 1.95, -0.73], [-0.9, 0.2, 0.9], [0.3, -0.37, 0.23], [1.51, -0.55, 0.76], [2.45, -1.24, -0.19], [1.71, -1.12, -1.54], [0.25, -0.91, -1.17], [-0.67, -2.48, -1.15], [-2.91, 3.01, 0.39], [-3.43, 1.41, 0.98], [-2.34, 2.39, 1.96], [-0.7, 0.41, 1.95], [-1.72, -0.52, 0.88], [1.78, -0.28, 1.77], [3.44, -0.78, -0.22], [2.59, -2.28, 0.1], [1.86, -1.96, -2.2], [2.05, -0.21, -2.05], [-0.3, -0.28, -1.87]],
 "forces": [[2.47, -8.18, 5.35], [-0.86, 1.34, -0.38], [0.37, -0.23, -0.18], [-0.3, 0.16, 0.22], [-0.01, 0.06, -0.06], [-0.03, 0.0, 0.03], [0.01, -0.03, -0.01], [0.02, -0.01, -0.02], [-0.02, 0.01, -0.03], [0.0, 0.01, 0.01], [-1.73, 5.2, -3.27], [0.57, 1.31, -0.4], [-0.49, 0.36, -1.32], [0.0, -0.01, 0.0], [0.0, -0.02, 0.0], [0.0, 0.0, 0.01], [-0.01, 0.0, 0.0], [0.0, 0.01, -0.01], [-0.01, 0.02, 0.01], [-0.01, -0.01, 0.0], [0.01, -0.01, 0.02]]}